## Reaction enthalpies from bond strengths (computed, gas phase, 298.15 K, bond dissociation enthalpies in kcal/mol, from a machine-learned potential, ±0.6 kcal/mol)

CC(=O)OC(=N)Cc1ccc(F)cc1 + Cl -> N=C(Cc1ccc(F)cc1)OC(=O)CCl + [H][H]
Broken: C-H in CC(=O)OC(=N)Cc1ccc(F)cc1 98.6, Cl-H in Cl 103.0
Formed: C-Cl in N=C(Cc1ccc(F)cc1)OC(=O)CCl 76.2, H-H in [H][H] 104.1
ΔH = 201.6 - 180.3 = 21.3 kcal/mol

O=CCC=O + BrBr -> O=CC(Br)C=O + Br
Broken: C-H in O=CCC=O 88.8, Br-Br in BrBr 46.0
Formed: C-Br in O=CC(Br)C=O 55.9, H-Br in Br 87.2
ΔH = 134.8 - 143.1 = -8.3 kcal/mol

COC(=O)c1ccc2ccc(N(C)C)nc2c1 + C -> COC(=O)c1ccc2ccc(C)nc2c1 + CNC
Broken: C-N in COC(=O)c1ccc2ccc(N(C)C)nc2c1 96.4, C-H in C 104.7
Formed: C-C in COC(=O)c1ccc2ccc(C)nc2c1 99.4, N-H in CNC 93.8
ΔH = 201.1 - 193.2 = 7.9 kcal/mol